**Conformers of N[C@@H]1CCCC[C@@H]2C[C@H](O[C@H]3CCC[C@@H]4CCNC[C@H]43)C[C@@H]2C1, calculated (gas phase, atoms numbered as in the SMILES, hydrogens last, machine-learned potential, ±0.1 kcal/mol)**

conformer,shape,ΔE (kcal/mol)
1,H24-N1-C2-C3 65°; C8-C9-O10-C11 63°; C9-O10-C11-C12 66°; O10 on C11 axial; C16 on C15 equatorial; C19 on C20 equatorial; C14 on C15 equatorial; C11 on C20 equatorial,0.00
2,H24-N1-C2-C3 63°; C8-C9-O10-C11 78°; C9-O10-C11-C12 84°; O10 on C11 axial; C16 on C15 equatorial; C19 on C20 equatorial; C14 on C15 equatorial; C11 on C20 equatorial,4.63
3,H24-N1-C2-C3 66°; C8-C9-O10-C11 82°; C9-O10-C11-C12 85°,8.22
4,H24-N1-C2-C3 178°; C8-C9-O10-C11 98°; C9-O10-C11-C12 -51°,9.57
5,H24-N1-C2-C3 180°; C8-C9-O10-C11 151°; C9-O10-C11-C12 71°,10.37